# Calculated conformers of O=C(N[C@@H]1CCC[C@H]1[C@@H](O)c1ccsn1)c1nncc2scnc12 (isolated molecules, atoms numbered as in the SMILES, hydrogens last, from a machine-learned potential, ±0.4 kJ/mol)

conformer  shape                                                                                                                                                           relative energy (kJ/mol)
1          O1-C2-N3-C4 8°; C2-N3-C4-C5 -96°; C7-C8-C9-O10 55°; C8-C9-O10-H35 110°; C8-C9-C11-C12 68°; hydrogen bond O10-H···N15 2.06 Å                                     0.00
2          O1-C2-N3-C4 0°; C2-N3-C4-C5 -174°; C7-C8-C9-O10 -176°; C8-C9-O10-H35 -7°; C8-C9-C11-C12 -87°; hydrogen bond N3-H···N23 1.97 Å; hydrogen bond O10-H···O1 1.84 Å  4.25
3          O1-C2-N3-C4 0°; C2-N3-C4-C5 -176°; C7-C8-C9-O10 47°; C8-C9-O10-H35 150°; C8-C9-C11-C12 36°; hydrogen bond O10-H···N15 2.05 Å                                    4.97
4          O1-C2-N3-C4 2°; C2-N3-C4-C5 -177°; C7-C8-C9-O10 56°; C8-C9-O10-H35 133°; C8-C9-C11-C12 55°; hydrogen bond O10-H···N15 1.99 Å                                    5.43
5          O1-C2-N3-C4 1°; C2-N3-C4-C5 -177°; C7-C8-C9-O10 164°; C8-C9-O10-H35 28°; C8-C9-C11-C12 -165°; hydrogen bond N3-H···N23 1.97 Å; hydrogen bond O10-H···O1 1.86 Å  9.49